# Enthalpies of homolysis, computed (isolated molecules, 298.15 K, ±1.8 kJ/mol)

## O=[N+]([O-])CC=S

bond,radicals formed,enthalpy of homolysis (kJ/mol)
C-N,O=[N+][O-] + [CH2]C=S,157.5
C-H,O=[N+]([O-])[CH]C=S + hydrogen atom ([H]),337.9
C-C,[CH2][N+](=O)[O-] + [CH]=S,340.9
C-H,O=[N+]([O-])C[C]=S + hydrogen atom ([H]),387.6

## O=CC1CCC1CO

bond,radicals formed,enthalpy of homolysis (kJ/mol)
C-C,formyl radical ([CH]=O) + OCC1[CH]CC1,357.8
C-C,O=CC1[CH]CC1 + [CH2]O,370.0
C-H,O=[C]C1CCC1CO + hydrogen atom ([H]),372.7
C-H,O=C[C]1CCC1CO + hydrogen atom ([H]),378.4
C-O,[CH2]C1CCC1C=O + hydroxyl radical ([OH]),395.0
C-H,O=CC1CCC1[CH]O + hydrogen atom ([H]),395.4
C-H,O=CC1CC[C]1CO + hydrogen atom ([H]),409.3
C-H,O=CC1[CH]CC1CO + hydrogen atom ([H]),418.4
C-H,O=CC1C[CH]C1CO + hydrogen atom ([H]),419.6
O-H,[O]CC1CCC1C=O + hydrogen atom ([H]),439.5